## Tautomers, calculated (gas phase, 298.15 K, ±0.016 eV)

| tautomer A | tautomer B | ΔH (A to B) (eV) | ΔG (A to B) (eV) |
| --- | --- | --- | --- |
| NC(=O)NC(F)(F)F | N=C(O)NC(F)(F)F | 0.773 | 0.783 |
| NC(=O)NC(F)(F)F | NC(O)=NC(F)(F)F | 0.354 | 0.355 |